Enthalpies of homolysis (calculated, isolated molecules, 298.15 K, some bonds left out, machine-learned potential, ±0.5 kcal/mol)

**CC#CC1CCC=C1OC(C)=O**

| bond | radicals formed | enthalpy of homolysis (kcal/mol) |
| --- | --- | --- |
| C-O | CC#CC1CCC=C1[O] + C[C]=O | 70.1 |
| C-H | CC#C[C]1CCC=C1OC(C)=O + [H] | 77.0 |
| C-H | CC#CC1C[CH]C=C1OC(C)=O + [H] | 85.6 |
| C-H | [CH2]C#CC1CCC=C1OC(C)=O + [H] | 90.7 |
| C-C | CC#CC1CCC=C1O[C]=O + [CH3] | 93.7 |
| C-H | [CH2]C(=O)OC1=CCCC1C#CC + [H] | 98.5 |
| C-H | CC#CC1[CH]CC=C1OC(C)=O + [H] | 98.7 |
| C-O | CC#CC1[C]=CCC1 + CC([O])=O | 103.8 |
| C-C | [C]#CC + CC(=O)OC1=CCC[CH]1 | 109.8 |
| C-H | CC#CC1CC[C]=C1OC(C)=O + [H] | 115.8 |
| C-C | [CH3] + [C]#CC1CCC=C1OC(C)=O | 125.3 |

**COC(=O)C(N)C(=O)O**

| bond | radicals formed | enthalpy of homolysis (kcal/mol) |
| --- | --- | --- |
| C-C | COC(=O)[CH]N + O=[C]O | 71.2 |
| C-C | CO[C]=O + N[CH]C(=O)O | 71.5 |
| C-H | COC(=O)[C](N)C(=O)O + [H] | 76.1 |
| C-N | COC(=O)[CH]C(=O)O + [NH2] | 79.0 |
| C-O | [CH3] + NC(C([O])=O)C(=O)O | 89.6 |
| C-H | [CH2]OC(=O)C(N)C(=O)O + [H] | 100.3 |
| C-O | C[O] + NC([C]=O)C(=O)O | 100.8 |
| N-H | COC(=O)C([NH])C(=O)O + [H] | 103.6 |
| C-O | COC(=O)C(N)[C]=O + [OH] | 109.2 |

**COC(CP(C)C)OC**

| bond | radicals formed | enthalpy of homolysis (kcal/mol) |
| --- | --- | --- |
| C-P | [CH2]C(OC)OC + C[P]C | 74.2 |
| C-P | COC(C[P]C)OC + [CH3] | 74.8 |
| C-O | [CH3] + COC([O])CP(C)C | 82.5 |
| C-C | CO[CH]OC + [CH2]P(C)C | 83.9 |
| C-O | C[O] + CO[CH]CP(C)C | 87.9 |
| C-H | CO[C](CP(C)C)OC + [H] | 95.3 |
| C-H | [CH2]OC(CP(C)C)OC + [H] | 96.1 |
| C-H | COC([CH]P(C)C)OC + [H] | 96.2 |
| C-H | [CH2]P(C)CC(OC)OC + [H] | 98.0 |